Bond lengths and angles of CC(=S)c1ccc(F)cc1, calculated (gas phase, atoms numbered as in the SMILES, hydrogens last):

bond,length (Å)
C1-C2,1.504
C2=S3,1.633
C2-C4,1.478
C4:C5,1.402
C5:C6,1.384
C6:C7,1.386
C7-F8,1.339
C7:C9,1.381
C9:C10,1.389
C10:C4,1.401
C1-H11,1.091
C1-H12,1.084
C1-H13,1.091
C5-H14,1.080
C6-H15,1.080
C9-H16,1.079
C10-H17,1.079

angle,value (degrees)
C1-C2-S3,119.9
C1-C2-C4,117.2
S3-C2-C4,122.9
C2-C4-C5,121.0
C2-C4-C10,120.7
C5-C4-C10,118.3
C4-C5-C6,121.2
C5-C6-C7,118.6
C6-C7-F8,118.8
C6-C7-C9,122.3
F8-C7-C9,118.9
C7-C9-C10,118.4
C9-C10-C4,121.3